Relaxed molecules, computed positions (Å). Atoms in the order of the SMILES, hydrogens last

## C(/C=C/C1CCC1)=N/c1cccs1

atom	x (Å)	y (Å)	z (Å)
C1	-1.366	-0.557	1.690
C2	-0.616	-0.221	0.488
C3	-0.640	-1.027	-0.583
C4	0.051	-0.766	-1.867
C5	0.984	-1.865	-2.443
C6	0.473	-1.502	-3.853
C7	-0.766	-0.871	-3.182
N8	-1.407	0.066	2.812
C9	-0.569	1.154	3.045
C10	0.788	1.286	2.890
C11	1.274	2.530	3.374
C12	0.283	3.318	3.886
S13	-1.245	2.544	3.814
H14	-2.005	-1.433	1.616
H15	-0.060	0.707	0.466
H16	-1.205	-1.955	-0.524
H17	0.578	0.190	-1.829
H18	2.048	-1.780	-2.232
H19	0.637	-2.853	-2.140
H20	0.314	-2.311	-4.561
H21	1.101	-0.742	-4.316
H22	-1.172	0.048	-3.595
H23	-1.568	-1.601	-3.072
H24	1.409	0.504	2.478
H25	2.311	2.826	3.344
H26	0.368	4.310	4.295

## C#CC/C=C\Br

atom	x (Å)	y (Å)	z (Å)
C1	1.942	-1.609	0.994
C2	1.073	-0.780	0.897
C3	0.006	0.211	0.754
C4	-0.809	-0.029	-0.482
C5	-1.151	0.876	-1.392
Br6	-0.660	2.694	-1.313
H7	2.711	-2.334	1.088
H8	0.432	1.213	0.735
H9	-0.645	0.156	1.630
H10	-1.154	-1.041	-0.650
H11	-1.746	0.643	-2.260

## C=C[C@H](C)O/C=C/c1ccc(N)cc1

atom	x (Å)	y (Å)	z (Å)
C1	0.390	-0.583	-3.643
C2	-0.346	-1.455	-2.959
C3	0.206	-2.390	-1.924
C4	0.278	-3.810	-2.452
O5	-0.648	-2.450	-0.781
C6	-0.626	-1.405	0.082
C7	0.081	-0.270	-0.002
C8	0.044	0.774	1.028
C9	-0.268	0.518	2.366
C10	-0.325	1.537	3.304
C11	-0.053	2.858	2.938
N12	-0.043	3.876	3.900
C13	0.285	3.123	1.612
C14	0.331	2.097	0.679
H15	1.448	-0.465	-3.444
H16	-0.039	0.035	-4.417
H17	-1.407	-1.562	-3.160
H18	1.199	-2.055	-1.609
H19	0.944	-3.853	-3.310
H20	-0.713	-4.142	-2.761
H21	0.644	-4.479	-1.676
H22	-1.291	-1.599	0.913
H23	0.678	-0.062	-0.879
H24	-0.452	-0.498	2.690
H25	-0.559	1.307	4.335
H26	-0.641	3.696	4.689
H27	-0.217	4.793	3.520
H28	0.514	4.137	1.311
H29	0.587	2.328	-0.347

## CC(=O)CC(=O)[C@H](O)[N+](=O)[O-]

atom	x (Å)	y (Å)	z (Å)
C1	-0.626	-0.728	-2.524
C2	-0.835	0.083	-1.282
O3	-1.914	0.216	-0.750
C4	0.394	0.770	-0.709
C5	0.256	1.110	0.749
O6	0.528	2.193	1.205
C7	-0.188	0.021	1.746
O8	-0.243	0.494	3.012
N9	0.863	-1.095	1.605
O10	1.782	-1.124	2.389
O11	0.693	-1.849	0.653
H12	-0.035	-0.172	-3.252
H13	-0.060	-1.622	-2.256
H14	-1.583	-1.014	-2.949
H15	0.565	1.699	-1.255
H16	1.273	0.138	-0.850
H17	-1.116	-0.451	1.439
H18	0.245	1.330	3.027

## CC#C[C@H](O)[C@@H](O)C=O

atom	x (Å)	y (Å)	z (Å)
C1	1.170	1.871	-2.518
C2	0.961	1.077	-1.312
C3	0.816	0.420	-0.311
C4	0.577	-0.381	0.887
O5	1.618	-1.320	1.043
C6	-0.763	-1.129	0.791
O7	-0.883	-1.978	1.899
C8	-1.919	-0.161	0.744
O9	-2.757	-0.152	1.617
H10	0.222	2.092	-3.004
H11	1.660	2.813	-2.278
H12	1.797	1.330	-3.223
H13	0.529	0.278	1.763
H14	1.334	-1.909	1.749
H15	-0.751	-1.714	-0.134
H16	-1.660	-1.674	2.388
H17	-1.953	0.540	-0.101

## NCCC(=O)/C=C/F

atom	x (Å)	y (Å)	z (Å)
N1	-1.979	-0.215	-1.456
C2	-1.955	-0.120	0.001
C3	-0.620	-0.603	0.530
C4	0.534	0.289	0.139
O5	0.374	1.318	-0.490
C6	1.875	-0.164	0.576
C7	2.942	0.569	0.279
F8	4.168	0.203	0.646
H9	-2.917	-0.067	-1.799
H10	-1.404	0.523	-1.841
H11	-2.138	0.893	0.374
H12	-2.738	-0.763	0.399
H13	-0.626	-0.666	1.623
H14	-0.408	-1.608	0.159
H15	1.981	-1.088	1.128
H16	2.912	1.499	-0.270